Reaction enthalpies from bond strengths (calculated, gas phase, 298.15 K, bond dissociation enthalpies in kJ/mol, ±3 kJ/mol):

COC(=O)c1c[nH]c2cc(Br)ccc12 + CCl → C + COC(=O)c1c(Cl)[nH]c2cc(Br)ccc12; broken H-C in COC(=O)c1c[nH]c2cc(Br)ccc12 503.7, C-Cl in CCl 349.7; formed H-C in C 438.0, C-Cl in COC(=O)c1c(Cl)[nH]c2cc(Br)ccc12 421.2; ΔH 853.4 - 859.2 = -5.8 kJ/mol

COC(=O)c1c[nH]c2cc(C#N)ccc12 + OO → COC(=O)c1c[nH]c2cc(O)ccc12 + N#CO; broken C-C in COC(=O)c1c[nH]c2cc(C#N)ccc12 563.8, O-O in OO 209.5; formed C-O in COC(=O)c1c[nH]c2cc(O)ccc12 465.2, C-O in N#CO 491.9; ΔH 773.3 - 957.1 = -183.8 kJ/mol